## Conformers, computed (gas phase, atoms numbered as in the SMILES, hydrogens last, ±0.004 eV)

### CC(C)c1cccc(NC(=O)CO)c1

{"conformer": "1", "shape": "C1-C2-C4-C5 120°; C7-C8-N9-C10 -177°; C8-N9-C10-O11 0°; N9-C10-C12-O13 -178°; C10-C12-O13-H28 -2°; hydrogen bond O13-H···O11 1.98 Å", "delta_e_ev": 0.000}
{"conformer": "2", "shape": "C1-C2-C4-C5 -119°; C7-C8-N9-C10 173°; C8-N9-C10-O11 1°; N9-C10-C12-O13 -10°; C10-C12-O13-H28 -89°; hydrogen bond N9-H···O13 2.12 Å", "delta_e_ev": 0.010}
{"conformer": "3", "shape": "C1-C2-C4-C5 -68°; C7-C8-N9-C10 180°; C8-N9-C10-O11 0°; N9-C10-C12-O13 -179°; C10-C12-O13-H28 -1°; hydrogen bond O13-H···O11 1.98 Å", "delta_e_ev": 0.012}
{"conformer": "4", "shape": "C1-C2-C4-C5 -62°; C7-C8-N9-C10 -2°; C8-N9-C10-O11 0°; N9-C10-C12-O13 178°; C10-C12-O13-H28 2°; hydrogen bond O13-H···O11 1.99 Å", "delta_e_ev": 0.015}
{"conformer": "5", "shape": "C1-C2-C4-C5 -118°; C7-C8-N9-C10 2°; C8-N9-C10-O11 0°; N9-C10-C12-O13 -178°; C10-C12-O13-H28 -2°; hydrogen bond O13-H···O11 1.98 Å", "delta_e_ev": 0.016}

### CCC(=O)Nc1cccc(Br)c1

{"conformer": "1", "shape": "C1-C2-C3-O4 0°; C2-C3-N5-C6 -180°; C3-N5-C6-C7 0°", "delta_e_ev": 0.000}
{"conformer": "2", "shape": "C1-C2-C3-O4 -23°; C2-C3-N5-C6 175°; C3-N5-C6-C7 2°", "delta_e_ev": 0.002}
{"conformer": "3", "shape": "C1-C2-C3-O4 0°; C2-C3-N5-C6 -180°; C3-N5-C6-C7 179°", "delta_e_ev": 0.006}
{"conformer": "4", "shape": "C1-C2-C3-O4 -1°; C2-C3-N5-C6 1°; C3-N5-C6-C7 180°", "delta_e_ev": 0.167}
{"conformer": "5", "shape": "C1-C2-C3-O4 0°; C2-C3-N5-C6 1°; C3-N5-C6-C7 -1°", "delta_e_ev": 0.176}